Isomers (computed, gas phase, 298.15 K)

C6H10N2O5S (±1 kJ/mol)

isomer: ΔH relative to the lowest isomer listed (kJ/mol)
- CC(=O)N/C=N\OC(=O)CS(C)(=O)=O: 0
- CC(=O)N/C=N/OC(=O)CS(C)(=O)=O: 28

C9H7F3O (±2 kJ/mol)

- CC(=O)c1ccccc1C(F)(F)F: 0
- C=Cc1cccc(OC(F)(F)F)c1: 46
- C=C/C=C(\C(=O)C#CC)C(F)(F)F: 269

C8H9NO (±0.8 kJ/mol)

- C=C[C@H]1C(=O)N[C@@H]1C#CC: 0
- C=C[C@H]1C(=O)N[C@H]1C#CC: 1

C7H5F3O3 (±2 kJ/mol)

- Oc1ccc(OC(F)(F)F)cc1O: 0
- O=C(O)Cc1ccc(C(F)(F)F)o1: 1
- COC(=O)c1cocc1C(F)(F)F: 45
- COC(=O)c1ccc(C(F)(F)F)o1: 50
- CC(=O)Oc1cocc1C(F)(F)F: 52
- CC(=O)c1ccc(OC(F)(F)F)o1: 69
- C=C/C=C(\C(=O)O)C(=O)C(F)(F)F: 78
- C=C/C=C(\C=O)C(=O)OC(F)(F)F: 90
- CC#CC(=O)CC(=O)OC(F)(F)F: 140
- FC(F)(F)O[C@H]1O[C@@H]1c1ccco1: 171
- C#C/C=C/C(=O)OCOC(F)(F)F: 194
- C#CCC(=O)C(=O)COC(F)(F)F: 227

C16H19Cl (±1.1 kJ/mol)

- C=C[C@H](C[C@@H](C=C)C1CC1)c1ccc(Cl)cc1: 0
- C=C[C@@H](C[C@@H](C=C)C1CC1)c1ccc(Cl)cc1: 2

C5H9NO (±1.4 kJ/mol)

- CC(=N)CC(C)=O: 0
- NC/C=C/CC=O: 79
- C=C(N)/C=C/CO: 85